# Bond strengths, calculated (gas phase, 298.15 K, machine-learned potential, ±1.9 kJ/mol)

## OCCC1CCS1

bond	radicals formed	bond dissociation enthalpy (kJ/mol)
C-C	[CH2]O + [CH2]C1CCS1	356
C-C	[CH2]CO + [CH]1CCS1	357
C-H	OCC[C]1CCS1 + [H]	384
C-H	OCCC1C[CH]S1 + [H]	391
C-H	O[CH]CC1CCS1 + [H]	393
C-O	[OH] + [CH2]CC1CCS1	396
C-H	OC[CH]C1CCS1 + [H]	408
C-H	OCCC1[CH]CS1 + [H]	414
O-H	[O]CCC1CCS1 + [H]	440

## OCCC1CCSC1

bond	radicals formed	bond dissociation enthalpy (kJ/mol)
C-C	[CH2]O + [CH2]C1CCSC1	362
C-C	[CH2]CO + [CH]1CCSC1	368
C-H	OCCC1[CH]SCC1 + [H]	382
C-H	OCCC1C[CH]SC1 + [H]	382
C-O	[OH] + [CH2]CC1CCSC1	393
C-H	O[CH]CC1CCSC1 + [H]	397
C-H	OCC[C]1CCSC1 + [H]	407
C-H	OCCC1[CH]CSC1 + [H]	413
C-H	OC[CH]C1CCSC1 + [H]	417
O-H	[O]CCC1CCSC1 + [H]	441

## OCCC1CCSCC1

bond	radicals formed	bond dissociation enthalpy (kJ/mol)
C-C	[CH2]O + [CH2]C1CCSCC1	360
C-C	[CH2]CO + [CH]1CCSCC1	371
C-O	[OH] + [CH2]CC1CCSCC1	392
C-H	OCCC1C[CH]SCC1 + [H]	395
C-H	O[CH]CC1CCSCC1 + [H]	395
C-H	OCC[C]1CCSCC1 + [H]	407
C-H	OCCC1[CH]CSCC1 + [H]	409
C-H	OC[CH]C1CCSCC1 + [H]	416
O-H	[O]CCC1CCSCC1 + [H]	439

## OCCC1CCSN1

bond	radicals formed	bond dissociation enthalpy (kJ/mol)
N-H	OCCC1CCS[N]1 + [H]	328
C-C	[CH2]CO + [CH]1CCSN1	371
C-C	[CH2]O + [CH2]C1CCSN1	376
C-H	OCCC1C[CH]SN1 + [H]	384
C-H	O[CH]CC1CCSN1 + [H]	392
C-H	OCC[C]1CCSN1 + [H]	396
C-O	[OH] + [CH2]CC1CCSN1	404
C-H	OCCC1[CH]CSN1 + [H]	413
C-H	OC[CH]C1CCSN1 + [H]	422
O-H	[O]CCC1CCSN1 + [H]	448

## OCCC1CNCOC1

bond	radicals formed	bond dissociation enthalpy (kJ/mol)
C-C	[CH2]O + [CH2]C1CNCOC1	359
C-C	[CH2]CO + [CH]1CNCOC1	378
C-H	O[CH]CC1CNCOC1 + [H]	382
C-H	OCCC1CN[CH]OC1 + [H]	394
C-O	[OH] + [CH2]CC1CNCOC1	394
C-H	OCCC1[CH]NCOC1 + [H]	396
C-H	OCCC1[CH]OCNC1 + [H]	401
C-H	OCC[C]1CNCOC1 + [H]	403
N-H	OCCC1C[N]COC1 + [H]	408
C-H	OC[CH]C1CNCOC1 + [H]	412
O-H	[O]CCC1CNCOC1 + [H]	439

## OCCC1COC1

bond	radicals formed	bond dissociation enthalpy (kJ/mol)
C-C	[CH2]O + [CH2]C1COC1	359
C-C	[CH2]CO + [CH]1COC1	383
C-O	[OH] + [CH2]CC1COC1	394
C-H	OCCC1[CH]OC1 + [H]	396
C-H	O[CH]CC1COC1 + [H]	397
C-H	OC[CH]C1COC1 + [H]	413
C-H	OCC[C]1COC1 + [H]	416
O-H	[O]CCC1COC1 + [H]	440

## OCCC1NC1CO

bond	radicals formed	bond dissociation enthalpy (kJ/mol)
C-C	[CH2]O + [CH2]C1NC1CO	351
C-O	[CH2]C1NC1CCO + [OH]	381
C-H	O[CH]CC1NC1CO + [H]	386
C-H	O[CH]C1NC1CCO + [H]	387
C-C	OCCC1[CH]N1 + [CH2]O	390
C-O	[OH] + [CH2]CC1NC1CO	398
N-H	OCCC1[N]C1CO + [H]	399
C-C	[CH2]CO + OCC1[CH]N1	409
C-H	OC[CH]C1NC1CO + [H]	410
C-H	OCC[C]1NC1CO + [H]	434
C-H	OCCC1N[C]1CO + [H]	438
O-H	[O]CC1NC1CCO + [H]	440
O-H	[O]CCC1NC1CO + [H]	442

## OCCC1NCCCO1

bond	radicals formed	bond dissociation enthalpy (kJ/mol)
C-C	[CH2]CO + [CH]1NCCCO1	376
C-C	[CH2]O + [CH2]C1NCCCO1	376
C-H	O[CH]CC1NCCCO1 + [H]	391
C-H	OCCC1N[CH]CCO1 + [H]	399
C-H	OCC[C]1NCCCO1 + [H]	400
C-O	[OH] + [CH2]CC1NCCCO1	403
C-H	OCCC1NCC[CH]O1 + [H]	403
N-H	OCCC1[N]CCCO1 + [H]	415
C-H	OCCC1NC[CH]CO1 + [H]	423
C-H	OC[CH]C1NCCCO1 + [H]	424
O-H	[O]CCC1NCCCO1 + [H]	445